**Electron affinities of radicals (calculated, isolated molecules, 298.15 K, machine-learned potential, ±0.5 kcal/mol)**

radical: anion, electron affinity (kcal/mol)
[CH2]S(=O)(=O)c1ccc(-c2ccccc2)nc1: [CH2-]S(=O)(=O)c1ccc(-c2ccccc2)nc1, 60.3
COc1ccc([S])nc1: COc1ccc([S-])nc1, 55.3
Cc1nccc([NH])n1: Cc1nccc([NH-])n1, 59.9